Computed geometry (isolated molecules, Å, at the energy minimum)

48
C16H28N2O2
C 1.662 -1.459 -2.356
C 1.846 2.533 0.154
H -2.893 0.797 1.089
O -1.269 4.963 -1.075
C 0.436 3.136 -0.062
H 2.985 1.367 1.538
H 1.212 -4.113 -2.083
C -0.986 0.960 0.093
C -1.419 -3.100 2.532
C -0.119 -1.282 -0.608
C 0.148 3.319 -1.523
H -0.352 -3.354 -2.382
H -1.784 5.569 -1.611
C 0.288 0.137 -0.172
H -2.713 -1.186 -0.400
N -0.646 4.166 -2.054
H 0.860 -0.278 1.873
H 2.373 -2.130 -2.837
H -2.292 -3.598 2.113
H -0.816 -1.144 -1.447
H 2.199 2.065 -0.768
H -1.491 1.057 -0.877
H 0.418 4.132 0.384
H 1.481 1.946 2.185
O 0.721 -3.009 1.511
H -1.534 0.212 2.042
C 0.429 -3.503 -1.632
C -2.219 -1.188 0.576
H 0.639 2.685 -2.254
H 0.006 -4.062 -0.800
C -0.709 2.365 0.621
C 1.306 0.142 0.970
H 2.540 3.350 0.352
H 0.764 0.587 -1.045
H -1.617 2.962 0.525
H -0.491 2.309 1.690
C -0.448 -2.658 1.455
H 0.924 -1.164 -3.106
N -0.956 -1.903 0.435
H -1.764 -2.254 3.127
C 0.998 -2.165 -1.176
H 2.211 -0.568 -2.052
H 1.743 -2.356 -0.409
H -0.883 -3.788 3.177
H -2.873 -1.708 1.267
C 1.934 1.518 1.290
C -1.954 0.240 1.032
H 2.105 -0.549 0.700

Structure: CC(=O)N1CC[C@H]2C[C@H](/C=N\O)CCC[C@H]2[C@H]1C(C)C

48
C16H28N2O2
H 1.135 -1.993 1.006
C 2.277 0.127 -0.991
H -2.960 2.583 0.494
H -2.375 1.763 -1.847
H 4.539 1.447 -0.410
O -3.797 -2.816 -1.529
H 2.461 0.916 -1.719
H -0.999 -0.656 0.767
C -2.611 1.566 0.304
H 3.475 2.731 -0.971
C -2.789 -0.320 -1.391
C 1.316 -1.206 1.743
H -3.188 0.917 0.970
H 3.009 -0.431 2.840
C 2.775 1.737 0.812
C -0.222 0.013 -1.130
H -0.150 1.021 -1.556
H 1.090 -1.685 -0.996
H -4.274 -3.626 -1.719
N 1.997 0.738 0.303
C -3.752 -0.796 -2.437
H 0.627 -0.743 3.736
O 2.601 2.210 1.926
C 0.427 -1.479 2.954
C -1.139 1.494 0.702
N -4.256 -1.962 -2.551
H -3.031 -0.854 -0.470
C -1.369 -0.719 -1.824
C 0.946 0.166 1.142
H -0.634 -1.431 2.710
H -4.071 -0.112 -3.217
H -1.267 -0.550 -2.901
C 3.882 2.251 -0.081
H 2.997 -2.191 2.675
C -2.962 1.180 -1.131
H 3.453 -1.179 1.307
H 3.177 -0.495 -0.947
H 1.171 -0.855 -2.533
C 2.781 -1.254 2.162
H -1.262 -1.795 -1.671
C 1.086 -0.696 -1.456
H -1.079 1.685 1.776
H 0.630 -2.468 3.364
H -0.585 2.305 0.219
H -4.008 1.446 -1.301
H 4.451 2.978 0.487
H 0.884 0.854 1.984
C -0.405 0.184 0.392

Structure: CC(=O)N1CC[C@H]2C[C@H](/C=N\O)CCC[C@@H]2[C@H]1C(C)C

33
C11H14FNO5S
H -1.315 -0.770 -2.131
C -2.278 1.004 0.612
H 2.664 2.933 -0.508
H -3.347 -0.311 -3.031
C -2.267 0.559 -0.713
O -3.202 1.101 -1.515
H -0.734 -1.076 3.932
C -3.152 0.752 -2.891
O 1.867 -1.721 1.689
C -0.395 -0.877 -0.223
S 0.914 -0.822 2.271
C 1.537 -1.364 -1.488
H 2.782 -0.610 -0.008
H -3.934 1.331 -3.370
O 1.343 1.362 -1.993
H 1.142 -0.952 -2.415
H -0.350 -2.620 3.090
C 2.806 1.913 -0.169
O 0.467 -1.839 -0.653
F -1.364 0.943 2.741
C -1.332 0.515 1.473
H -2.184 1.012 -3.319
H 2.409 1.801 0.841
C -1.341 -0.391 -1.122
C 2.078 0.981 -1.101
H -3.008 1.725 0.947
C -0.348 -0.413 1.097
N 2.318 -0.353 -0.865
C 0.049 -1.708 3.525
H 3.868 1.675 -0.139
H 0.792 -1.938 4.285
H 2.128 -2.253 -1.673
O 1.389 0.412 2.823

Structure: COc1cc(F)c(S(C)(=O)=O)c(OCNC(C)=O)c1